# Bonds broken and formed, computed (isolated molecules, 298.15 K, bond dissociation enthalpies in kcal/mol, ±0.5 kcal/mol)

CC(=O)CC=CCCO + hydrogen fluoride, F -> OCCC=CF + acetone, CC(C)=O
Broken: C-C in CC(=O)CC=CCCO 96.8, F-H in hydrogen fluoride, F 136.3
Formed: C-F in OCCC=CF 123.8, C-H in acetone, CC(C)=O 96.4
ΔH = 233.1 - 220.2 = 12.9 kcal/mol

CC(=O)CC=CCO + water, O -> OCC=CCO + acetaldehyde, CC=O
Broken: C-C in CC(=O)CC=CCO 69.1, O-H in water, O 118.6
Formed: C-O in OCC=CCO 79.1, C-H in acetaldehyde, CC=O 89.1
ΔH = 187.7 - 168.2 = 19.5 kcal/mol